Enthalpies of isomers, calculated (isolated molecules, 298.15 K)

C6H8F2N4OS (±0.6 kcal/mol):

isomer	ΔH relative to the lowest isomer listed (kcal/mol)
CSCc1ncn(C(F)(F)/C=N/O)n1	68.7
C[C@H](Nc1nc(C(N)=O)ns1)C(F)F	0.0

C10H14F2 (±0.2 kcal/mol):

isomer	ΔH relative to the lowest isomer listed (kcal/mol)
C=CC[C@H]1C=CCC[C@H]1C(F)F	1.2
C=CC[C@H]1C=CCC[C@@H]1C(F)F	0.0